Computed conformers of C=C[C@H](O[C@H](SC(=O)O)N(c1cnon1)c1nnon1)C(C)C (gas phase, atoms numbered as in the SMILES, hydrogens last, ±0.004 eV)

conformer: shape | ΔE (eV)
1: C1-C2-C3-O4 3°; C2-C3-O4-C5 112°; C3-O4-C5-S6 -68°; O4-C5-S6-C7 164°; C5-S6-C7-O8 3° | 0.000
2: C1-C2-C3-O4 -116°; C2-C3-O4-C5 66°; C3-O4-C5-S6 -169°; O4-C5-S6-C7 121°; C5-S6-C7-O8 2° | 0.000
3: C1-C2-C3-O4 -113°; C2-C3-O4-C5 77°; C3-O4-C5-S6 -157°; O4-C5-S6-C7 166°; C5-S6-C7-O8 3° | 0.066
4: C1-C2-C3-O4 -142°; C2-C3-O4-C5 87°; C3-O4-C5-S6 67°; O4-C5-S6-C7 92°; C5-S6-C7-O8 4° | 0.076
5: C1-C2-C3-O4 -115°; C2-C3-O4-C5 75°; C3-O4-C5-S6 -163°; O4-C5-S6-C7 100°; C5-S6-C7-O8 2° | 0.109